**Bond lengths and angles of CCOC#C[C@]12SC[C@@]1(O)[C@H](Br)CO[C@@H]2Cl, calculated (gas phase, atoms numbered as in the SMILES, hydrogens last)**

bond,length (Å)
C1-C2,1.507
C2-O3,1.457
O3-C4,1.296
C4#C5,1.207
C5-C6,1.453
C6-S7,1.857
S7-C8,1.835
C8-C9,1.537
C9-O10,1.391
C9-C11,1.527
C11-Br12,1.939
C11-C13,1.508
C13-O14,1.430
O14-C15,1.373
C15-Cl16,1.823
C9-C6,1.572
C15-C6,1.535
C1-H17,1.089
C1-H18,1.089
C1-H19,1.088
C2-H20,1.085
C2-H21,1.090
C8-H22,1.087
C8-H23,1.087
O10-H24,0.965
C11-H25,1.085
C13-H26,1.091
C13-H27,1.085
C15-H28,1.086

angle,value (degrees)
C1-C2-O3,111.3
C2-O3-C4,113.6
O3-C4-C5,178.9
C4-C5-C6,176.8
C5-C6-S7,109.6
C5-C6-C9,111.2
C5-C6-C15,112.8
S7-C6-C9,88.7
S7-C6-C15,115.1
C9-C6-C15,117.1
C6-S7-C8,76.4
S7-C8-C9,90.6
C8-C9-O10,118.1
C8-C9-C11,109.9